Computed bond lengths and angles (isolated molecules, atoms numbered as in the SMILES, hydrogens last):

C/N=C(\CP(C)C)OC:

bond: length (Å)
C1-N2: 1.446
N2=C3: 1.267
C3-C4: 1.497
C4-P5: 1.861
P5-C6: 1.834
P5-C7: 1.836
C3-O8: 1.356
O8-C9: 1.424

angle: value (degrees)
C1-N2-C3: 121.0
N2-C3-C4: 130.4
N2-C3-O8: 119.8
C4-C3-O8: 109.8
C3-C4-P5: 116.4
C4-P5-C6: 101.3
C4-P5-C7: 101.3
C6-P5-C7: 98.9
C3-O8-C9: 115.6

COC(=O)CC(O)(O)OC:

bond: length (Å)
C1-O2: 1.435
O2-C3: 1.330
C3=O4: 1.212
C3-C5: 1.504
C5-C6: 1.525
C6-O7: 1.393
C6-O8: 1.393
C6-O9: 1.391
O9-C10: 1.422

angle: value (degrees)
C1-O2-C3: 114.7
O2-C3-O4: 123.2
O2-C3-C5: 112.6
O4-C3-C5: 124.2
C3-C5-C6: 111.1
C5-C6-O7: 110.1
C5-C6-O8: 112.3
C5-C6-O9: 104.9
O7-C6-O8: 106.4
O7-C6-O9: 110.3
O8-C6-O9: 112.8
C6-O9-C10: 114.5

CO[C@H](O)/C=C/C(=O)S:

bond: length (Å)
C1-O2: 1.419
O2-C3: 1.392
C3-O4: 1.409
C3-C5: 1.497
C5=C6: 1.333
C6-C7: 1.483
C7=O8: 1.205
C7-S9: 1.785

angle: value (degrees)
C1-O2-C3: 112.5
O2-C3-O4: 112.4
O2-C3-C5: 109.1
O4-C3-C5: 110.6
C3-C5-C6: 124.3
C5-C6-C7: 120.1
C6-C7-O8: 125.0
C6-C7-S9: 112.0
O8-C7-S9: 123.0